**Reaction enthalpies from bond strengths (computed, gas phase, 298.15 K, bond dissociation enthalpies in kJ/mol, ±2 kJ/mol)**

COC(=O)C(N)C(=O)OC[N+](=O)[O-] + hydrogen fluoride, F -> NF + COC(=O)CC(=O)OC[N+](=O)[O-]; broken N-C in COC(=O)C(N)C(=O)OC[N+](=O)[O-] 343.7, F-H in hydrogen fluoride, F 570.3; formed N-F in NF 291.8, C-H in COC(=O)CC(=O)OC[N+](=O)[O-] 406.1; ΔH 914.0 - 697.9 = 216.1 kJ/mol

COC(=O)C(N)C=O + chlorine, ClCl -> COC(=O)Cl + NC(Cl)C=O; broken C-C in COC(=O)C(N)C=O 281.5, Cl-Cl in chlorine, ClCl 242.0; formed C-Cl in COC(=O)Cl 359.7, C-Cl in NC(Cl)C=O 259.9; ΔH 523.5 - 619.6 = -96.1 kJ/mol

COC(=O)C(N)N(C)C + chloromethane, CCl -> CCOC(=O)C(N)N(C)C + hydrogen chloride, Cl; broken C-H in COC(=O)C(N)N(C)C 416.7, C-Cl in chloromethane, CCl 349.7; formed C-C in CCOC(=O)C(N)N(C)C 378.9, H-Cl in hydrogen chloride, Cl 431.1; ΔH 766.4 - 810.0 = -43.6 kJ/mol